Computed conformers (gas phase, atoms numbered as in the SMILES, hydrogens last, from a machine-learned potential, ±0.1 kcal/mol)

CN1[C@](O)(Cl)C[C@H](NN)[C@@]1(Cl)C(F)(F)F:

conformer,shape,relative energy (kcal/mol)
1,N2-C3-O4-H19 -162°; C6-C7-N8-N9 158°; C7-N8-N9-H24 92°; C7-C10-C12-F13 60°,0.00
2,N2-C3-O4-H19 -66°; C6-C7-N8-N9 157°; C7-N8-N9-H24 -148°; C7-C10-C12-F13 60°,1.19
3,N2-C3-O4-H19 -65°; C6-C7-N8-N9 155°; C7-N8-N9-H24 38°; C7-C10-C12-F13 -58°,2.52
4,N2-C3-O4-H19 -68°; C6-C7-N8-N9 69°; C7-N8-N9-H24 -153°; C7-C10-C12-F13 64°,3.29
5,N2-C3-O4-H19 -71°; C6-C7-N8-N9 -48°; C7-N8-N9-H24 85°; C7-C10-C12-F13 -54°,3.42

CCc1[nH]cc(/N=C/c2ccc(F)cn2)c1O[C@H](C=O)CC(F)F:

conformer,shape,relative energy (kcal/mol)
1,C1-C2-C3-N4 -77°; C5-C6-N7-C8 26°; N7-C8-C9-C10 -1°; C6-C16-O17-C18 -68°; C16-O17-C18-C19 -79°,0.00
2,C1-C2-C3-N4 -73°; C5-C6-N7-C8 -9°; N7-C8-C9-C10 0°; C6-C16-O17-C18 -61°; C16-O17-C18-C19 -75°,0.42
3,C1-C2-C3-N4 -79°; C5-C6-N7-C8 -25°; N7-C8-C9-C10 -3°; C6-C16-O17-C18 52°; C16-O17-C18-C19 -98°,0.46
4,C1-C2-C3-N4 -82°; C5-C6-N7-C8 25°; N7-C8-C9-C10 -3°; C6-C16-O17-C18 -60°; C16-O17-C18-C19 -86°,1.05
5,C1-C2-C3-N4 -95°; C5-C6-N7-C8 -22°; N7-C8-C9-C10 1°; C6-C16-O17-C18 -85°; C16-O17-C18-C19 -147°,1.76

CP(C)[C@H]1C[C@H](C#CS(=O)(=O)[C@@]23CCC[C@]2(CN)CCC3)SO1:

conformer,shape,relative energy (kcal/mol)
1,C1-P2-C4-C5 -70°; C8-S9-C12-C13 61°; C15-C16-C17-N18 -58°; C16-C17-N18-H42 76°,0.00
2,C1-P2-C4-C5 -70°; C8-S9-C12-C13 -177°; C15-C16-C17-N18 49°; C16-C17-N18-H42 -157°; hydrogen bond N18-H···O10 2.07 Å,0.33
3,C1-P2-C4-C5 84°; C8-S9-C12-C13 -178°; C15-C16-C17-N18 49°; C16-C17-N18-H42 -157°; hydrogen bond N18-H···O11 2.07 Å,0.98
4,C1-P2-C4-C5 -71°; C8-S9-C12-C13 -58°; C15-C16-C17-N18 -57°; C16-C17-N18-H42 74°,1.17
5,C1-P2-C4-C5 174°; C8-S9-C12-C13 67°; C15-C16-C17-N18 -60°; C16-C17-N18-H42 -75°,1.50

CP(C)[C@H]1C[C@H](C#CS(=O)(=O)[C@@]23CCC[C@@]2(CN)CCC3)SO1:

conformer,shape,relative energy (kcal/mol)
1,C1-P2-C4-C5 -72°; C8-S9-C12-C13 67°; C15-C16-C17-N18 70°; C16-C17-N18-H42 60°,0.00
2,C1-P2-C4-C5 -172°; C8-S9-C12-C13 69°; C15-C16-C17-N18 69°; C16-C17-N18-H42 60°,0.55
3,C1-P2-C4-C5 173°; C8-S9-C12-C13 67°; C15-C16-C17-N18 70°; C16-C17-N18-H42 -162°,1.24
4,C1-P2-C4-C5 73°; C8-S9-C12-C13 69°; C15-C16-C17-N18 70°; C16-C17-N18-H42 -60°,1.55
5,C1-P2-C4-C5 -172°; C8-S9-C12-C13 66°; C15-C16-C17-N18 -51°; C16-C17-N18-H42 -174°,2.93

CP(C)[C@H]1C[C@@H](C#CS(=O)(=O)[C@@]23CCC[C@]2(CN)CCC3)SO1:

conformer,shape,relative energy (kcal/mol)
1,C1-P2-C4-C5 72°; C8-S9-C12-C13 -179°; C15-C16-C17-N18 49°; C16-C17-N18-H42 85°; hydrogen bond N18-H···O10 2.07 Å,0.00
2,C1-P2-C4-C5 -174°; C8-S9-C12-C13 178°; C15-C16-C17-N18 52°; C16-C17-N18-H42 -157°; hydrogen bond N18-H···O11 2.22 Å,0.06
3,C1-P2-C4-C5 71°; C8-S9-C12-C13 58°; C15-C16-C17-N18 -174°; C16-C17-N18-H42 158°; hydrogen bond N18-H···O10 2.10 Å,0.20
4,C1-P2-C4-C5 -173°; C8-S9-C12-C13 63°; C15-C16-C17-N18 52°; C16-C17-N18-H42 88°; hydrogen bond N18-H···O11 2.23 Å,1.26
5,C1-P2-C4-C5 72°; C8-S9-C12-C13 65°; C15-C16-C17-N18 -66°; C16-C17-N18-H42 167°,2.31

CP(C)[C@H]1C[C@@H](C#CS(=O)(=O)[C@@]23CCC[C@@]2(CN)CCC3)SO1:

conformer,shape,relative energy (kcal/mol)
1,C1-P2-C4-C5 -73°; C8-S9-C12-C13 70°; C15-C16-C17-N18 68°; C16-C17-N18-H42 163°,0.00
2,C1-P2-C4-C5 -172°; C8-S9-C12-C13 69°; C15-C16-C17-N18 69°; C16-C17-N18-H42 59°,1.58
3,C1-P2-C4-C5 -172°; C8-S9-C12-C13 69°; C15-C16-C17-N18 69°; C16-C17-N18-H42 -80°,2.25
4,C1-P2-C4-C5 -173°; C8-S9-C12-C13 69°; C15-C16-C17-N18 70°; C16-C17-N18-H42 80°,2.27
5,C1-P2-C4-C5 72°; C8-S9-C12-C13 68°; C15-C16-C17-N18 70°; C16-C17-N18-H42 -162°,2.57